Calculated conformers (gas phase, atoms numbered as in the SMILES, hydrogens last, machine-learned potential, ±0.004 eV)

CO[C@]12CC[C@@H](CO)O[C@H]1O[C@@H](C(C)=O)C2

conformer,shape,ΔE (eV)
1,C1-O2-C3-C4 -178°; C5-C6-C7-O8 180°; C6-C7-O8-H27 -52°; O11-C12-C13-C14 -35°; O2 on C3 equatorial; C16 on C3 axial; C7 on C6 equatorial; O11 on C10 equatorial,0.000
2,C1-O2-C3-C4 -55°; C5-C6-C7-O8 -62°; C6-C7-O8-H27 -178°; O11-C12-C13-C14 -28°; O2 on C3 equatorial; C16 on C3 axial; C7 on C6 equatorial; O11 on C10 equatorial,0.089
3,C1-O2-C3-C4 -179°; C5-C6-C7-O8 -64°; C6-C7-O8-H27 79°; O11-C12-C13-C14 -34°; O2 on C3 equatorial; C16 on C3 axial; C7 on C6 equatorial; O11 on C10 equatorial,0.094
4,C1-O2-C3-C4 174°; C5-C6-C7-O8 54°; C6-C7-O8-H27 63°; O11-C12-C13-C14 -49°,0.111
5,C1-O2-C3-C4 -56°; C5-C6-C7-O8 -62°; C6-C7-O8-H27 -78°; O11-C12-C13-C14 -5°; O2 on C3 equatorial; C16 on C3 axial; C7 on C6 equatorial; O11 on C10 equatorial,0.112

CO[C@]12CC[C@H](COC(=O)C3CCCCCC3)N[C@@H]1SCNC2

conformer,shape,ΔE (eV)
1,C1-O2-C3-C4 -53°; C5-C6-C7-O8 63°; C6-C7-O8-C9 84°; C7-O8-C9-O10 0°; O8-C9-C11-C12 132°; O2 on C3 axial; C23 on C3 equatorial; C7 on C6 equatorial; S20 on C19 equatorial; O2 on C3 axial; C4 on C3 equatorial; N18 on C19 equatorial,0.000
2,C1-O2-C3-C4 -53°; C5-C6-C7-O8 66°; C6-C7-O8-C9 84°; C7-O8-C9-O10 2°; O8-C9-C11-C12 -48°; O2 on C3 axial; C23 on C3 equatorial; C7 on C6 equatorial; S20 on C19 equatorial; O2 on C3 axial; C4 on C3 equatorial; N18 on C19 equatorial,0.007
3,C1-O2-C3-C4 79°; C5-C6-C7-O8 66°; C6-C7-O8-C9 84°; C7-O8-C9-O10 2°; O8-C9-C11-C12 96°; O2 on C3 axial; C23 on C3 equatorial; C7 on C6 equatorial; S20 on C19 equatorial; O2 on C3 axial; C4 on C3 equatorial; N18 on C19 equatorial,0.017
4,C1-O2-C3-C4 -50°; C5-C6-C7-O8 70°; C6-C7-O8-C9 -102°; C7-O8-C9-O10 0°; O8-C9-C11-C12 -47°; O2 on C3 axial; C23 on C3 equatorial; C7 on C6 equatorial; S20 on C19 equatorial; O2 on C3 axial; C4 on C3 equatorial; N18 on C19 equatorial,0.052
5,C1-O2-C3-C4 -149°; C5-C6-C7-O8 -66°; C6-C7-O8-C9 104°; C7-O8-C9-O10 2°; O8-C9-C11-C12 176°; O2 on C3 axial; C23 on C3 equatorial; C7 on C6 equatorial; S20 on C19 equatorial; O2 on C3 axial; C4 on C3 equatorial; N18 on C19 equatorial,0.133

CO[C@]12CC[C@@H](COC(=O)C3CCCCCC3)N[C@H]1SCNC2

conformer,shape,ΔE (eV)
1,C1-O2-C3-C4 -73°; C5-C6-C7-O8 -66°; C6-C7-O8-C9 -82°; C7-O8-C9-O10 -3°; O8-C9-C11-C12 156°,0.000
2,C1-O2-C3-C4 65°; C5-C6-C7-O8 179°; C6-C7-O8-C9 -174°; C7-O8-C9-O10 -2°; O8-C9-C11-C12 -57°,0.002
3,C1-O2-C3-C4 -48°; C5-C6-C7-O8 179°; C6-C7-O8-C9 -177°; C7-O8-C9-O10 -4°; O8-C9-C11-C12 -82°,0.071
4,C1-O2-C3-C4 -47°; C5-C6-C7-O8 -69°; C6-C7-O8-C9 103°; C7-O8-C9-O10 -1°; O8-C9-C11-C12 69°,0.132
5,C1-O2-C3-C4 -165°; C5-C6-C7-O8 -66°; C6-C7-O8-C9 -81°; C7-O8-C9-O10 -1°; O8-C9-C11-C12 -49°,0.136